Calculated bond dissociation enthalpies of O=C1CC(c2ccc([N+](=O)[O-])cc2)C(=O)O1 (gas phase, 298.15 K, ±0.6 kcal/mol)

bond: radicals formed | bond dissociation enthalpy (kcal/mol)
C-H: O=C1CC(c2c[c]c([N+](=O)[O-])cc2)C(=O)O1 + hydrogen atom, [H] | 116.0
C-H: O=C1CC(c2[c]cc([N+](=O)[O-])cc2)C(=O)O1 + hydrogen atom, [H] | 112.7
C-H: O=C1[CH]C(c2ccc([N+](=O)[O-])cc2)C(=O)O1 + hydrogen atom, [H] | 95.1
C-C: O=C1[CH]CC(=O)O1 + O=[N+]([O-])c1cc[c]cc1 | 94.9
C-H: O=C1C[C](c2ccc([N+](=O)[O-])cc2)C(=O)O1 + hydrogen atom, [H] | 80.5
C-N: O=C1CC(c2cc[c]cc2)C(=O)O1 + O=[N+][O-] | 72.8